Tautomeric equilibria, calculated (isolated molecules, 298.15 K, ±3 kJ/mol)

tautomer A: tautomer B | ΔH (A to B) (kJ/mol) | ΔG (A to B) (kJ/mol)
- C=Cc1ccc2ccc(C(=N)O)cc2n1: C=Cc1ccc2ccc(C(N)=O)cc2n1 | -49.7 | -51.1
- C=Cc1ccc2ccc(=N)cc-2[nH]1: C=Cc1ccc2ccc(N)cc2n1 | -99.9 | -99.2
- C=Cc1ccc2ccc(=N)[nH]c2c1: C=Cc1ccc2ccc(N)nc2c1 | -38.8 | -38.4
- C=Cc1ccc2ccc(=NC(C)=O)[nH]c2c1: C=Cc1ccc2ccc(NC(C)=O)nc2c1 | -20.3 | -22.0
- C=Cc1ccc2ccc(NC(=C)O)nc2c1: C=Cc1ccc2ccc(NC(C)=O)nc2c1 | -83.6 | -87.2
- C=Cc1ccc2ccc(=NC(=C)O)[nH]c2c1: C=Cc1ccc2ccc(NC(C)=O)nc2c1 | -123.5 | -126.7
- C=Cc1ccc2ccc(N=C(C)O)nc2c1: C=Cc1ccc2ccc(NC(C)=O)nc2c1 | -21.9 | -25.3